Calculated conformers of NC[C@@H]1CC[C@H](CC(=O)[C@@H]2CCNC2)O1 (gas phase, atoms numbered as in the SMILES, hydrogens last, ±0.004 eV):

conformer,shape,ΔE (eV)
1,H16-N1-C2-C3 68°; N1-C2-C3-C4 61°; C5-C6-C7-C8 73°; C6-C7-C8-O9 9°; C7-C8-C10-C11 -154°,0.000
2,H16-N1-C2-C3 65°; N1-C2-C3-C4 173°; C5-C6-C7-C8 68°; C6-C7-C8-O9 8°; C7-C8-C10-C11 -171°,0.068
3,H16-N1-C2-C3 52°; N1-C2-C3-C4 58°; C5-C6-C7-C8 -180°; C6-C7-C8-O9 -78°; C7-C8-C10-C11 -176°,0.078
4,H16-N1-C2-C3 65°; N1-C2-C3-C4 176°; C5-C6-C7-C8 -58°; C6-C7-C8-O9 78°; C7-C8-C10-C11 -64°,0.089
5,H16-N1-C2-C3 60°; N1-C2-C3-C4 177°; C5-C6-C7-C8 -63°; C6-C7-C8-O9 42°; C7-C8-C10-C11 -174°,0.092